## Calculated deprotonation enthalpies (gas phase, 298.15 K, from a machine-learned potential, ±2 kJ/mol)

### C[Si](C)(C)C1CCC(B(O)O)C1=O

{"ion_formed": "C[Si](C)(C)C1CC[C-](B(O)O)C1=O", "atom": "C", "deprotonation_enthalpy_kj_per_mol": 1439}
{"ion_formed": "C[Si](C)(C)[C-]1CCC(B(O)O)C1=O", "atom": "C", "deprotonation_enthalpy_kj_per_mol": 1452}
{"ion_formed": "C[Si](C)(C)C1CCC(B([O-])O)C1=O", "atom": "O", "deprotonation_enthalpy_kj_per_mol": 1462}

### C[Si](C)(C)C1CCCC1=O

{"ion_formed": "C[Si](C)(C)[C-]1CCCC1=O", "atom": "C", "deprotonation_enthalpy_kj_per_mol": 1493}
{"ion_formed": "C[Si](C)(C)C1CC[CH-]C1=O", "atom": "C", "deprotonation_enthalpy_kj_per_mol": 1523}

### Cc1ccc(C2CCC(Cl)C2=O)cc1

{"ion_formed": "Cc1ccc([C-]2CCC(Cl)C2=O)cc1", "atom": "C", "deprotonation_enthalpy_kj_per_mol": 1423}
{"ion_formed": "Cc1ccc(C2CC[C-](Cl)C2=O)cc1", "atom": "C", "deprotonation_enthalpy_kj_per_mol": 1473}

### Cc1ccc(C2CCC(OC(F)(F)F)C2=O)cc1

{"ion_formed": "Cc1ccc([C-]2CCC(OC(F)(F)F)C2=O)cc1", "atom": "C", "deprotonation_enthalpy_kj_per_mol": 1407}
{"ion_formed": "Cc1ccc(C2CC[C-](OC(F)(F)F)C2=O)cc1", "atom": "C", "deprotonation_enthalpy_kj_per_mol": 1460}

### Cc1ccc(C2CCC(c3ccco3)C2=O)cc1

{"ion_formed": "Cc1ccc([C-]2CCC(c3ccco3)C2=O)cc1", "atom": "C", "deprotonation_enthalpy_kj_per_mol": 1435}
{"ion_formed": "Cc1ccc(C2CC[C-](c3ccco3)C2=O)cc1", "atom": "C", "deprotonation_enthalpy_kj_per_mol": 1439}

### N#CC1CCC(C(F)F)C1=O

{"ion_formed": "N#C[C-]1CCC(C(F)F)C1=O", "atom": "C", "deprotonation_enthalpy_kj_per_mol": 1377}
{"ion_formed": "N#CC1CC[C-](C(F)F)C1=O", "atom": "C", "deprotonation_enthalpy_kj_per_mol": 1406}

### N#CC1CCC(Oc2ccccc2)C1=O

{"ion_formed": "N#C[C-]1CCC(Oc2ccccc2)C1=O", "atom": "C", "deprotonation_enthalpy_kj_per_mol": 1374}
{"ion_formed": "N#CC1CC[C-](Oc2ccccc2)C1=O", "atom": "C", "deprotonation_enthalpy_kj_per_mol": 1431}

### N#CCC1CCC(Br)C1=O

{"ion_formed": "N#CC[C-]1CCC(Br)C1=O", "atom": "C", "deprotonation_enthalpy_kj_per_mol": 1430}
{"ion_formed": "N#CCC1CC[C-](Br)C1=O", "atom": "C", "deprotonation_enthalpy_kj_per_mol": 1437}
{"ion_formed": "N#C[CH-]C1CCC(Br)C1=O", "atom": "C", "deprotonation_enthalpy_kj_per_mol": 1492}